## Conformers (calculated, gas phase, atoms numbered as in the SMILES, hydrogens last, ±0.1 kcal/mol)

### O=C(O)C/C=C(\c1cccs1)C1CC1

conformer,shape,relative energy (kcal/mol)
1,O1-C2-O3-H15 1°; O1-C2-C4-C5 24°; C2-C4-C5-C6 -101°; C5-C6-C7-C8 51°; C5-C6-C12-C13 -28°,0.00
2,O1-C2-O3-H15 1°; O1-C2-C4-C5 -89°; C2-C4-C5-C6 -114°; C5-C6-C7-C8 44°; C5-C6-C12-C13 -32°,0.37
3,O1-C2-O3-H15 0°; O1-C2-C4-C5 -1°; C2-C4-C5-C6 -119°; C5-C6-C7-C8 -115°; C5-C6-C12-C13 -26°,0.91
4,O1-C2-O3-H15 0°; O1-C2-C4-C5 -8°; C2-C4-C5-C6 -136°; C5-C6-C7-C8 105°; C5-C6-C12-C13 94°,1.10
5,O1-C2-O3-H15 0°; O1-C2-C4-C5 128°; C2-C4-C5-C6 -117°; C5-C6-C7-C8 -103°; C5-C6-C12-C13 -23°,1.75

### O=C/C(=C/B(O)O)C1CC1

conformer,shape,relative energy (kcal/mol)
1,O1-C2-C3-C4 -173°; C3-C4-B5-O6 -5°; C4-B5-O6-H13 5°; C4-B5-O7-H14 179°; C2-C3-C8-C9 59°,0.00
2,O1-C2-C3-C4 177°; C3-C4-B5-O6 58°; C4-B5-O6-H13 179°; C4-B5-O7-H14 3°; C2-C3-C8-C9 -75°,2.38

19
O=C/C(=C/B(O)O)C1CC1 conformer 1, 0.00 kcal/mol
O -0.0186 -3.0985 -0.6459
C 0.6431 -2.1232 -0.9142
C 0.2756 -0.7301 -0.5474
C 1.0512 0.2514 -1.0481
B 0.8451 1.8044 -0.9730
O -0.2433 2.4200 -0.4386
O 1.8253 2.5686 -1.5258
C -0.9481 -0.5654 0.2851
C -1.0088 -1.2474 1.6192
C -0.9326 0.2483 1.5644
H 1.5847 -2.2111 -1.4858
H 1.9097 -0.0813 -1.6279
H -0.8503 1.7929 -0.0382
H 1.6244 3.5050 -1.4627
H -1.8766 -0.5723 -0.2722
H -1.9416 -1.7062 1.9048
H -0.1236 -1.7769 1.9364
H 0.0018 0.7097 1.8474
H -1.8173 0.8123 1.8228

19
O=C/C(=C/B(O)O)C1CC1 conformer 2, 2.38 kcal/mol
O -0.7267 3.1866 -0.0546
C -1.2744 2.1228 -0.2271
C -0.6544 0.8069 0.0642
C -1.4124 -0.2887 -0.1201
B -1.0057 -1.7711 0.1888
O -0.6315 -2.1162 1.4449
O -1.0602 -2.7536 -0.7616
C 0.7457 0.8256 0.5486
C 1.8518 1.1147 -0.4300
C 1.7200 -0.2523 0.1803
H -2.3099 2.0700 -0.6123
H -2.4102 -0.1092 -0.5201
H -0.4257 -3.0520 1.5106
H -1.3239 -2.4365 -1.6250
H 0.8713 1.2790 1.5225
H 2.6540 1.7564 -0.1020
H 1.5742 1.2232 -1.4680
H 1.3828 -1.0488 -0.4673
H 2.4353 -0.5567 0.9281

### O=C/C(=C\B(O)O)C1CC1

conformer,shape,relative energy (kcal/mol)
1,O1-C2-C3-C4 -179°; C3-C4-B5-O6 176°; C4-B5-O6-H13 -1°; C4-B5-O7-H14 -180°; C2-C3-C8-C9 147°,0.00
2,O1-C2-C3-C4 180°; C3-C4-B5-O6 -175°; C4-B5-O6-H13 180°; C4-B5-O7-H14 180°; C2-C3-C8-C9 144°,2.26
3,O1-C2-C3-C4 -179°; C3-C4-B5-O6 100°; C4-B5-O6-H13 -4°; C4-B5-O7-H14 2°; C2-C3-C8-C9 -144°,2.48

19
O=C/C(=C\B(O)O)C1CC1 conformer 1, 0.00 kcal/mol
O -2.4587 1.3126 -1.1733
C -1.2551 1.1615 -1.2004
C -0.5414 0.2619 -0.2499
C 0.8029 0.1307 -0.3011
B 1.8558 0.7893 -1.2489
O 3.1921 0.5673 -1.0524
O 1.5176 1.5891 -2.2974
C -1.4060 -0.4394 0.7239
C -1.0484 -1.8296 1.1919
C -0.9174 -0.6789 2.1331
H -0.6334 1.6867 -1.9319
H 1.2293 -0.5432 0.4427
H 3.3864 0.0075 -0.3017
H 2.2991 1.8959 -2.7633
H -2.4559 -0.2219 0.6070
H -0.1443 -2.2590 0.7853
H -1.8601 -2.5243 1.3413
H -1.6384 -0.5832 2.9300
H 0.0759 -0.3229 2.3650

19
O=C/C(=C\B(O)O)C1CC1 conformer 2, 2.26 kcal/mol
O -2.1382 -1.9376 -0.8481
C -1.0199 -1.4840 -0.9770
C -0.5009 -0.3719 -0.1353
C 0.7536 0.1003 -0.3086
B 1.8804 -0.3150 -1.3023
O 3.0684 0.3363 -1.1103
O 1.6915 -1.2468 -2.2862
C -1.4438 0.1447 0.8812
C -0.9275 0.5982 2.2263
C -1.4316 1.6087 1.2504
H -0.3329 -1.8828 -1.7301
H 1.0571 0.9062 0.3563
H 3.7739 0.0923 -1.7103
H 2.4579 -1.4135 -2.8356
H -2.4047 -0.3452 0.8718
H 0.1398 0.5311 2.3792
H -1.5326 0.3732 3.0908
H -2.3839 2.0773 1.4444
H -0.7066 2.2286 0.7436

19
O=C/C(=C\B(O)O)C1CC1 conformer 3, 2.48 kcal/mol
O -2.5062 -1.0597 1.0539
C -1.5547 -0.3226 1.1792
C -0.4660 -0.1869 0.1824
C 0.5422 0.6633 0.4650
B 0.6811 1.5534 1.7587
O 1.4852 1.1994 2.7964
O 0.0490 2.7495 1.8960
C -0.5795 -1.0187 -1.0350
C 0.6619 -1.6018 -1.6654
C -0.0677 -0.4954 -2.3546
H -1.4478 0.3066 2.0818
H 1.3479 0.7399 -0.2647
H 1.8914 0.3420 2.6741
H -0.4989 2.9644 1.1418
H -1.4706 -1.6267 -1.0639
H 1.6012 -1.3665 -1.1863
H 0.5913 -2.5966 -2.0765
H -0.6383 -0.7319 -3.2391
H 0.3787 0.4883 -2.3438

### O=C/C(=C/C(F)(F)F)C1CC1

conformer,shape,relative energy (kcal/mol)
1,O1-C2-C3-C4 -175°; C3-C4-C5-F6 -153°; C2-C3-C9-C10 137°,0.00
2,O1-C2-C3-C4 -4°; C3-C4-C5-F6 33°; C2-C3-C9-C10 -55°,1.04

18
O=C/C(=C/C(F)(F)F)C1CC1 conformer 1, 0.00 kcal/mol
O -1.1174 0.4502 2.7543
C -0.7291 -0.4814 2.0935
C -0.4025 -0.3869 0.6419
C -0.0925 -1.5514 0.0576
C 0.1856 -1.7860 -1.3945
F -0.1128 -3.0534 -1.7076
F -0.5223 -1.0014 -2.2037
F 1.4813 -1.6081 -1.6919
C -0.4926 0.9552 0.0232
C 0.5387 1.4682 -0.9379
C 0.4882 2.0097 0.4609
H -0.6060 -1.4863 2.5360
H -0.0410 -2.4529 0.6553
H -1.5072 1.3027 -0.1174
H 0.1907 2.0940 -1.7446
H 1.3630 0.8202 -1.1905
H 1.2695 1.7031 1.1404
H 0.1063 3.0045 0.6248

18
O=C/C(=C/C(F)(F)F)C1CC1 conformer 2, 1.04 kcal/mol
O -3.1237 0.0669 0.5997
C -2.1723 0.5455 0.0306
C -0.7450 0.2044 0.3382
C -0.5341 -0.6246 1.3652
C 0.8022 -1.0621 1.8724
F 1.7467 -0.1274 1.7526
F 1.2426 -2.1561 1.2322
F 0.7197 -1.3778 3.1696
C 0.2833 0.8445 -0.5224
C 0.1817 0.6639 -2.0167
C 1.3060 0.0262 -1.2528
H -2.3048 1.2873 -0.7738
H -1.3837 -1.0334 1.8959
H 0.6073 1.8216 -0.1883
H -0.5935 0.0082 -2.3867
H 0.3992 1.5131 -2.6447
H 1.2732 -1.0438 -1.1182
H 2.2954 0.4434 -1.3530

### O=C/C(=C\C(F)F)C1CC1

conformer,shape,relative energy (kcal/mol)
1,O1-C2-C3-C4 -179°; C3-C4-C5-F6 -122°; C2-C3-C8-C9 -36°,0.00
2,O1-C2-C3-C4 17°; C3-C4-C5-F6 137°; C2-C3-C8-C9 -89°,0.37
3,O1-C2-C3-C4 18°; C3-C4-C5-F6 132°; C2-C3-C8-C9 81°,0.47
4,O1-C2-C3-C4 -179°; C3-C4-C5-F6 -60°; C2-C3-C8-C9 -144°,0.88
5,O1-C2-C3-C4 -178°; C3-C4-C5-F6 -58°; C2-C3-C8-C9 102°,1.02

18
O=C/C(=C\C(F)F)C1CC1 conformer 1, 0.00 kcal/mol
O 1.5976 1.0047 1.4001
C 0.8892 0.0287 1.2921
C -0.0349 -0.2060 0.1564
C -0.7985 -1.3146 0.1235
C -0.8674 -2.4169 1.1218
F -0.5640 -3.5913 0.5035
F -2.1506 -2.5309 1.5628
C -0.1283 0.7690 -0.9515
C -0.0179 2.2646 -0.7541
C 1.0632 1.5344 -1.4831
H 0.9146 -0.7471 2.0704
H -1.4689 -1.4727 -0.7140
H -0.2270 -2.3277 1.9927
H -0.8411 0.4652 -1.7056
H 0.2161 2.6215 0.2345
H -0.7061 2.8695 -1.3240
H 2.0023 1.4142 -0.9698
H 1.1215 1.6355 -2.5557

18
O=C/C(=C\C(F)F)C1CC1 conformer 2, 0.37 kcal/mol
O -1.0229 -2.1925 -1.5522
C -1.1646 -1.0597 -1.1532
C -0.3488 -0.4066 -0.0890
C 0.8376 -0.8801 0.3135
C 1.5529 -2.0693 -0.2356
F 2.8721 -1.7442 -0.3629
F 1.4905 -3.0874 0.6648
C -0.9573 0.8352 0.4517
C -0.6491 2.1523 -0.2253
C -0.1482 1.8740 1.1631
H -1.9613 -0.4171 -1.5663
H 1.3783 -0.3772 1.1058
H 1.1898 -2.4316 -1.1891
H -1.9822 0.7213 0.7828
H -1.4547 2.8586 -0.3510
H 0.0770 2.1283 -1.0241
H -0.6194 2.3916 1.9836
H 0.9103 1.7044 1.2835

18
O=C/C(=C\C(F)F)C1CC1 conformer 3, 0.47 kcal/mol
O 0.6613 2.6962 -0.3622
C 1.0845 1.5872 -0.1306
C 0.3190 0.3138 -0.2620
C -0.8119 0.1973 -0.9695
C -1.5045 1.2749 -1.7343
F -1.7968 0.7881 -2.9741
F -2.6964 1.5493 -1.1348
C 0.9398 -0.8303 0.4555
C 0.7078 -0.9738 1.9413
C 0.1196 -1.9674 0.9786
H 2.1190 1.4501 0.2296
H -1.3004 -0.7670 -1.0408
H -0.9519 2.1997 -1.8410
H 1.9406 -1.0753 0.1213
H 1.5387 -1.2823 2.5559
H 0.0271 -0.2723 2.4001
H 0.5529 -2.9544 0.9406
H -0.9482 -1.9339 0.8266

18
O=C/C(=C\C(F)F)C1CC1 conformer 4, 0.88 kcal/mol
O -2.5179 0.7859 -1.1444
C -1.4471 1.2002 -0.7603
C -0.3951 0.2962 -0.2108
C 0.7782 0.7922 0.2171
C 1.1752 2.2360 0.2068
F 1.1648 2.7491 -1.0558
F 0.3137 2.9977 0.9384
C -0.7368 -1.1408 -0.1720
C -0.2550 -2.0037 0.9696
C 0.3331 -2.1825 -0.3910
H -1.2092 2.2687 -0.8035
H 1.5310 0.1227 0.6148
H 2.1722 2.3899 0.6132
H -1.7171 -1.3582 -0.5652
H -0.9318 -2.7582 1.3388
H 0.3458 -1.5165 1.7237
H 0.0606 -3.0600 -0.9559
H 1.3354 -1.8187 -0.5638

### O=C/C(=C/[C@H]1CO1)C1CC1

conformer,shape,relative energy (kcal/mol)
1,O1-C2-C3-C4 175°; C3-C4-C5-C6 149°; C2-C3-C8-C9 -130°,0.00
2,O1-C2-C3-C4 -176°; C3-C4-C5-C6 139°; C2-C3-C8-C9 69°,0.03
3,O1-C2-C3-C4 1°; C3-C4-C5-C6 150°; C2-C3-C8-C9 -126°,1.83
4,O1-C2-C3-C4 -175°; C3-C4-C5-C6 -99°; C2-C3-C8-C9 65°,2.92